Calculated bonds broken and formed (isolated molecules, 298.15 K, bond dissociation enthalpies in kJ/mol, from a machine-learned potential, ±2 kJ/mol)

CC(C)C1CCNCS1 + water (O) → methanol (CO) + CCC1CCNCS1: ΔH 53.4 kJ/mol
  broken: C-C in CC(C)C1CCNCS1 351.2, O-H in water (O) 496.4
  formed: C-O in methanol (CO) 384.1, C-H in CCC1CCNCS1 410.1